## Enthalpies of isomers (calculated, gas phase, 298.15 K)

### C10H9NS (±0.01 eV)

| isomer | relative enthalpy (eV) |
| --- | --- |
| CS/C=C/c1ccc(C#N)cc1 | 0.000 |
| CS/C=C\c1ccc(C#N)cc1 | 0.007 |

### C14H29NO (±0.011 eV)

| isomer | relative enthalpy (eV) |
| --- | --- |
| CC(C)(C)[C@H]1CC[C@@H](C(C)(C)C)N1CCO | 0.000 |
| CC(C)(C)[C@H]1CC[C@H](C(C)(C)C)N1CCO | 0.161 |

### C2H5FN2 (±0.007 eV)

| isomer | relative enthalpy (eV) |
| --- | --- |
| N/N=C/CF | 0.000 |
| N/N=C\CF | 0.052 |

### C12H12F3NO (±0.012 eV)

| isomer | relative enthalpy (eV) |
| --- | --- |
| COC/N=C/C=C/c1ccc(C(F)(F)F)cc1 | 0.000 |
| COC/N=C/C=C\c1ccc(C(F)(F)F)cc1 | 0.123 |
| COC/N=C\C=C\c1ccc(C(F)(F)F)cc1 | 0.164 |
| COC/N=C\C=C/c1ccc(C(F)(F)F)cc1 | 0.290 |

### C4H8N2O3S (±0.009 eV)

| isomer | relative enthalpy (eV) |
| --- | --- |
| CS(=O)(=O)[C@H]1N[C@@H]1C(N)=O | 0.000 |
| CS(=O)(=O)[C@H]1N[C@H]1C(N)=O | 0.139 |

### C9H11N3O3 (±0.03 eV)

| isomer | relative enthalpy (eV) |
| --- | --- |
| Nc1ccc(NC(=O)NCC(=O)O)cc1 | 0.000 |
| NC[C@H](NC(=O)c1ccccc1)[N+](=O)[O-] | 3.382 |